## Reaction enthalpies from bond strengths (calculated, gas phase, 298.15 K, bond dissociation enthalpies in kcal/mol, from a machine-learned potential, ±0.5 kcal/mol)

C#Cc1ccc(C(N)=O)s1 + OO -> NC(=O)O + C#Cc1ccc(O)s1: ΔH -64.7 kcal/mol
  broken: C-C in C#Cc1ccc(C(N)=O)s1 105.1, O-O in OO 50.1
  formed: C-O in NC(=O)O 109.2, C-O in C#Cc1ccc(O)s1 110.7

C#Cc1ccc(C=C)s1 + [H][H] -> C=Cc1cccs1 + C#C: ΔH -2.2 kcal/mol
  broken: C-C in C#Cc1ccc(C=C)s1 144.4, H-H in [H][H] 104.1
  formed: C-H in C=Cc1cccs1 117.5, C-H in C#C 133.2

C#Cc1ccc(N(C)C)s1 + Cl -> C#Cc1ccc(N(C)CCl)s1 + [H][H]: ΔH 12.0 kcal/mol
  broken: C-H in C#Cc1ccc(N(C)C)s1 90.3, Cl-H in Cl 103.0
  formed: C-Cl in C#Cc1ccc(N(C)CCl)s1 77.2, H-H in [H][H] 104.1

C#Cc1ccc(N)s1 + O -> C#CO + Nc1cccs1: ΔH 23.5 kcal/mol
  broken: C-C in C#Cc1ccc(N)s1 145.0, O-H in O 118.6
  formed: C-O in C#CO 122.4, C-H in Nc1cccs1 117.7